**Computed bond lengths and angles (gas phase, atoms numbered as in the SMILES, hydrogens last)**

O=C(Nc1c[nH]cn1)N([C@H]1CCCOC1)C(F)(F)F

bond	length (Å)
O1=C2	1.214
C2-N3	1.354
N3-C4	1.394
C4:C5	1.368
C5:N6	1.381
N6:C7	1.352
C7:N8	1.314
C2-N9	1.423
N9-C10	1.477
C10-C11	1.524
C11-C12	1.527
C12-C13	1.518
C13-O14	1.419
O14-C15	1.414
N9-C16	1.407
C16-F17	1.342
C16-F18	1.347
C16-F19	1.326
N8:C4	1.368
C15-C10	1.527
N3-H20	1.004
C5-H21	1.070
N6-H22	1.002
C7-H23	1.075
C10-H24	1.087
C11-H25	1.090
C11-H26	1.092
C12-H27	1.091
C12-H28	1.091
C13-H29	1.098
C13-H30	1.088
C15-H31	1.088
C15-H32	1.093

angle	value (degrees)
O1-C2-N3	122.8
O1-C2-N9	121.2
N3-C2-N9	116.0
C2-N3-C4	123.0
N3-C4-C5	131.0
N3-C4-N8	117.3
C5-C4-N8	111.7
C4-C5-N6	103.8
C5-N6-C7	107.9
N6-C7-N8	111.7
C7-N8-C4	104.8
C2-N9-C10	114.8
C2-N9-C16	118.9
C10-N9-C16	119.9

CC(C)(C)[C@H]1CC(=O)N(C2CC2)C1

bond	length (Å)
C1-C2	1.529
C2-C3	1.528
C2-C4	1.528
C2-C5	1.537
C5-C6	1.530
C6-C7	1.518
C7=O8	1.213
C7-N9	1.370
N9-C10	1.423
C10-C11	1.493
C11-C12	1.503
N9-C13	1.452
C13-C5	1.535
C12-C10	1.504
C1-H14	1.091
C1-H15	1.091
C1-H16	1.091
C3-H17	1.090
C3-H18	1.090
C3-H19	1.091
C4-H20	1.091
C4-H21	1.090
C4-H22	1.091
C5-H23	1.095
C6-H24	1.092
C6-H25	1.087
C10-H26	1.084
C11-H27	1.078
C11-H28	1.078
C12-H29	1.080
C12-H30	1.079
C13-H31	1.089
C13-H32	1.095

angle	value (degrees)
C1-C2-C3	108.9
C1-C2-C4	109.0
C1-C2-C5	108.7
C3-C2-C4	108.8
C3-C2-C5	112.9
C4-C2-C5	108.4
C2-C5-C6	116.9
C2-C5-C13	115.8
C6-C5-C13	103.1
C5-C6-C7	104.8
C6-C7-O8	126.7
C6-C7-N9	107.4
O8-C7-N9	125.9
C7-N9-C10	123.0

CC(=O)[C@H]1CC[C@H]2N[C@H](N(C)C)C[C@H]2[C@H]1Oc1ccnnc1

bond	length (Å)
C1-C2	1.507
C2=O3	1.212
C2-C4	1.530
C4-C5	1.530
C5-C6	1.526
C6-C7	1.529
C7-N8	1.459
N8-C9	1.479
C9-N10	1.453
N10-C11	1.454
N10-C12	1.453
C9-C13	1.540
C13-C14	1.529
C14-C15	1.516
C15-O16	1.434
O16-C17	1.347
C17:C18	1.384
C18:C19	1.386
C19:N20	1.335
N20:N21	1.326
N21:C22	1.333
C15-C4	1.537
C22:C17	1.399
C14-C7	1.529
C1-H23	1.090
C1-H24	1.090
C1-H25	1.086
C4-H26	1.097
C5-H27	1.088
C5-H28	1.094
C6-H29	1.092
C6-H30	1.090
C7-H31	1.094
N8-H32	1.010
C9-H33	1.093
C11-H34	1.097
C11-H35	1.089
C11-H36	1.089
C12-H37	1.099
C12-H38	1.089
C12-H39	1.090
C13-H40	1.087
C13-H41	1.089
C14-H42	1.092
C15-H43	1.094
C18-H44	1.080
C19-H45	1.081
C22-H46	1.080

angle	value (degrees)
C1-C2-O3	120.7
C1-C2-C4	118.6
O3-C2-C4	120.6
C2-C4-C5	111.9
C2-C4-C15	117.2
C5-C4-C15	107.7
C4-C5-C6	111.5
C5-C6-C7	112.0
C6-C7-N8	114.1
C6-C7-C14	111.7
N8-C7-C14	101.4
C7-N8-C9	109.4
N8-C9-N10	113.7
N8-C9-C13	104.6

CC(=O)[C@H]1CC[C@H]2N[C@H](N(C)C)C[C@H]2[C@@H]1Oc1ccnnc1

bond	length (Å)
C1-C2	1.506
C2=O3	1.214
C2-C4	1.526
C4-C5	1.529
C5-C6	1.522
C6-C7	1.529
C7-N8	1.454
N8-C9	1.459
C9-N10	1.455
N10-C11	1.449
N10-C12	1.451
C9-C13	1.552
C13-C14	1.533
C14-C15	1.520
C15-O16	1.441
O16-C17	1.345
C17:C18	1.380
C18:C19	1.397
C19:N20	1.325
N20:N21	1.340
N21:C22	1.321
C15-C4	1.534
C22:C17	1.405
C14-C7	1.529
C1-H23	1.085
C1-H24	1.090
C1-H25	1.090
C4-H26	1.097
C5-H27	1.092
C5-H28	1.089
C6-H29	1.092
C6-H30	1.095
C7-H31	1.092
N8-H32	1.010
C9-H33	1.096
C11-H34	1.101
C11-H35	1.090
C11-H36	1.089
C12-H37	1.101
C12-H38	1.089
C12-H39	1.086
C13-H40	1.088
C13-H41	1.089
C14-H42	1.091
C15-H43	1.090
C18-H44	1.080
C19-H45	1.082
C22-H46	1.082

angle	value (degrees)
C1-C2-O3	121.1
C1-C2-C4	118.2
O3-C2-C4	120.6
C2-C4-C5	115.8
C2-C4-C15	111.9
C5-C4-C15	111.4
C4-C5-C6	111.5
C5-C6-C7	110.2
C6-C7-N8	115.0
C6-C7-C14	111.2
N8-C7-C14	100.8
C7-N8-C9	109.6
N8-C9-N10	109.7
N8-C9-C13	104.0